Calculated bonds broken and formed (gas phase, 298.15 K, bond dissociation enthalpies in kJ/mol, ±2 kJ/mol)

Sc1cccc(Br)n1 + ClCl → Sc1cc(Cl)cc(Br)n1 + Cl: ΔH -119 kJ/mol
  broken: C-H in Sc1cccc(Br)n1 471, Cl-Cl in ClCl 242
  formed: C-Cl in Sc1cc(Cl)cc(Br)n1 401, H-Cl in Cl 431

CC(=O)CN1CCN=N1 + Cl → CC(=O)CCl + C1CNN=N1: ΔH 27 kJ/mol
  broken: C-N in CC(=O)CN1CCN=N1 300, Cl-H in Cl 431
  formed: C-Cl in CC(=O)CCl 319, N-H in C1CNN=N1 385

C=CCCCCF + C → C=C(C)CCCCF + [H][H]: ΔH 38 kJ/mol
  broken: C-H in C=CCCCCF 450, C-H in C 438
  formed: C-C in C=C(C)CCCCF 415, H-H in [H][H] 435